Reaction energies (computed, gas phase, 298.15 K, ±4 kJ/mol)

{"reaction": "COC(=O)c1ccc2c(CN)c[nH]c2c1 + ClCl = COC(=O)c1ccc2c(C(N)Cl)c[nH]c2c1 + Cl", "type": "chlorination of a saturated carbon", "heat_of_reaction_kj_per_mol": -143.2, "gibbs_energy_of_reaction_kj_per_mol": -140.0}
{"reaction": "COC(=O)c1ccc2c(CN)c[nH]c2c1 + ClCl = NCc1c[nH]c2cc(C(=O)OCCl)ccc12 + Cl", "type": "chlorination of a saturated carbon", "heat_of_reaction_kj_per_mol": -113.8, "gibbs_energy_of_reaction_kj_per_mol": -111.9}
{"reaction": "COC(=O)c1ccc2c(N(C)C)c[nH]c2c1 + O = CN(C)c1c[nH]c2cc(C(=O)O)ccc12 + CO", "type": "hydrolysis of the C(=O)-O bond", "heat_of_reaction_kj_per_mol": 19.8, "gibbs_energy_of_reaction_kj_per_mol": 14.3}
{"reaction": "COC(=O)c1ccc2c(N(C)C)c[nH]c2c1 + ClCl = COC(=O)c1ccc2c(N(C)C)c[nH]c2c1Cl + Cl", "type": "chlorination of the aromatic ring", "heat_of_reaction_kj_per_mol": -106.0, "gibbs_energy_of_reaction_kj_per_mol": -103.3}